Proton affinities of O=C(OCF)c1cccc(Cc2ccccc2)c1 (computed, isolated molecules, 298.15 K, ±3 kJ/mol)

{"ion_formed": "[OH+]=C(OCF)c1cccc(Cc2ccccc2)c1", "atom": "O", "proton_affinity_kj_per_mol": 842.3}